Bonds broken and formed (calculated, gas phase, 298.15 K, bond dissociation enthalpies in kJ/mol, ±2 kJ/mol)

CC(c1ccccc1)c1cc(C(C)(C)C)nn1CO + chlorine, ClCl → CC(c1ccccc1)c1cc(C(C)(C)C)nn1C(O)Cl + hydrogen chloride, Cl
Broken: C-H in CC(c1ccccc1)c1cc(C(C)(C)C)nn1CO 382.0, Cl-Cl in chlorine, ClCl 242.0
Formed: C-Cl in CC(c1ccccc1)c1cc(C(C)(C)C)nn1C(O)Cl 329.3, H-Cl in hydrogen chloride, Cl 431.1
ΔH = 624.0 - 760.4 = -136.4 kJ/mol

NCCC(C=O)=NO + chloromethane, CCl → CC(CCN)=NO + O=CCl
Broken: C-C in NCCC(C=O)=NO 378.3, C-Cl in chloromethane, CCl 349.7
Formed: C-C in CC(CCN)=NO 403.6, C-Cl in O=CCl 347.1
ΔH = 728.0 - 750.7 = -22.7 kJ/mol

CC(=O)OCNc1cccc(N)c1 + chloromethane, CCl → methylamine, CN + CC(=O)OCNc1cccc(Cl)c1
Broken: N-C in CC(=O)OCNc1cccc(N)c1 435.3, C-Cl in chloromethane, CCl 349.7
Formed: N-C in methylamine, CN 352.4, C-Cl in CC(=O)OCNc1cccc(Cl)c1 405.9
ΔH = 785.0 - 758.3 = 26.7 kJ/mol

COC(=O)CNc1cccc(C(F)(F)F)c1 + hydrogen, [H][H] → CNc1cccc(C(F)(F)F)c1 + methyl formate, COC=O
Broken: C-C in COC(=O)CNc1cccc(C(F)(F)F)c1 357.1, H-H in hydrogen, [H][H] 435.4
Formed: C-H in CNc1cccc(C(F)(F)F)c1 384.5, C-H in methyl formate, COC=O 415.9
ΔH = 792.5 - 800.4 = -7.9 kJ/mol

OB(O)C1=CCCC1 + hydrogen peroxide, OO → OB(O)C1=CCCC1O + water, O
Broken: C-H in OB(O)C1=CCCC1 356.4, O-O in hydrogen peroxide, OO 209.5
Formed: C-O in OB(O)C1=CCCC1O 350.6, H-O in water, O 496.4
ΔH = 565.9 - 847.0 = -281.1 kJ/mol

C=Cc1ccncc1O + water, O → vinyl alcohol, C=CO + 3-hydroxypyridine, Oc1cccnc1
Broken: C-C in C=Cc1ccncc1O 486.1, O-H in water, O 496.4
Formed: C-O in vinyl alcohol, C=CO 458.8, C-H in 3-hydroxypyridine, Oc1cccnc1 473.0
ΔH = 982.5 - 931.8 = 50.7 kJ/mol